Computed proton affinities of OCC1CCCCO1 (isolated molecules, 298.15 K, machine-learned potential, ±1.9 kJ/mol):

ion formed	atom	proton affinity (kJ/mol)
OCC1CCCC[OH+]1	O	858
[OH2+]CC1CCCCO1	O	834